Geometry and vibrations (computed, gas phase, Å, at the energy minimum)

C=CCC(F)(F)F, C4H5F3

Vibrational wavenumbers, cm⁻¹: 73, 88, 203, 340, 389, 418, 543, 557, 572, 706, 856, 920, 951, 970, 1020, 1088, 1182, 1200, 1287, 1320, 1330, 1388, 1465, 1479, 1701, 3067, 3126, 3152, 3176, 3247
Zero-point energy: 2.344 eV
Entropy at 298.15 K (vibrations below 60 cm^-1 counted as 60): 348.8 J/(mol K)
Rotational constants (GHz): 4.984, 1.677, 1.653

12
C=CCC(F)(F)F
F 0.583 0.191 2.644
F -1.241 -0.631 1.841
C -0.040 0.310 -1.986
H 0.953 -1.293 0.606
C -0.203 0.168 1.560
H 1.396 0.370 0.205
F -0.687 1.402 1.396
H -0.674 0.226 -2.856
C -0.298 -0.377 -0.876
H -1.160 -1.030 -0.831
C 0.558 -0.309 0.350
H 0.813 0.972 -2.052

allylcyclobutane (C=CCC1CCC1), C7H12

Vibrational wavenumbers, cm⁻¹: 72, 88, 146, 207, 362, 396, 435, 580, 670, 773, 796, 884, 911, 932, 936, 944, 967, 988, 1018, 1050, 1070, 1131, 1195, 1199, 1234, 1256, 1260, 1270, 1275, 1294, 1317, 1334, 1392, 1458, 1482, 1487, 1491, 1518, 1693, 3015, 3036, 3050, 3054, 3065, 3067, 3112, 3117, 3131, 3136, 3145, 3234
Zero-point energy: 4.691 eV
Entropy at 298.15 K (vibrations below 60 cm^-1 counted as 60): 358.3 J/(mol K)
Rotational constants (GHz): 6.525, 1.453, 1.300

19
C=CCC1CCC1
H -0.392 2.301 -0.105
H 1.557 -0.017 -0.484
H -2.404 -2.059 -0.396
H -1.400 -3.574 -0.729
C -0.464 -1.732 -1.148
H 2.004 1.567 1.661
H -1.467 0.124 -0.868
H 1.312 2.455 -0.578
H -0.718 0.156 1.540
C 0.348 0.180 1.308
C 0.604 1.871 0.008
C -0.477 -0.236 -1.158
C -1.474 -2.496 -0.735
H -0.282 0.130 -2.171
H 0.837 -0.651 1.812
C 0.929 1.599 1.493
H 0.471 2.243 2.240
C 0.561 0.343 -0.213
H 0.455 -2.207 -1.478